**Computed deprotonation enthalpies (gas phase, 298.15 K, ±2 kJ/mol)**

**CC(=O)C1CCC(C(C)(C)C)CC1**

ion formed                     atom  deprotonation enthalpy (kJ/mol)
[CH2-]C(=O)C1CCC(C(C)(C)C)CC1  C     1528
CC(=O)[C-]1CCC(C(C)(C)C)CC1    C     1536

**C=CCNC(=O)C(N)NC(C)=O**

ion formed                  atom  deprotonation enthalpy (kJ/mol)
C=CCNC(=O)C(N)[N-]C(C)=O    N     1452
C=CC[N-]C(=O)C(N)NC(C)=O    N     1468
C=CCNC(=O)C(N)NC([CH2-])=O  C     1523
C=CCNC(=O)[C-](N)NC(C)=O    C     1541
C=CCNC(=O)C([NH-])NC(C)=O   N     1562

**C=CC(CO)COC**

ion formed      atom  deprotonation enthalpy (kJ/mol)
C=CC(C[O-])COC  O     1556

**O=P(O)(O)OCC(O)Br**

ion formed            atom  deprotonation enthalpy (kJ/mol)
O=P([O-])(O)OCC(O)Br  O     1316

**CC(=O)OC(C)CCC#N**

ion formed             atom  deprotonation enthalpy (kJ/mol)
[CH2-]C(=O)OC(C)CCC#N  C     1531
CC(=O)OC(C)C[CH-]C#N   C     1541

**CC(=O)OCC(=O)Br**

ion formed            atom  deprotonation enthalpy (kJ/mol)
CC(=O)O[CH-]C(=O)Br   C     1427
[CH2-]C(=O)OCC(=O)Br  C     1502

**NC(CCCl)Cc1ccccc1**

ion formed             atom  deprotonation enthalpy (kJ/mol)
[NH-]C(CCCl)Cc1ccccc1  N     1596

**CSCC=CNC(C)=O**

ion formed          atom  deprotonation enthalpy (kJ/mol)
CSCC=C[N-]C(C)=O    N     1457
[CH2-]C(=O)NC=CCSC  C     1529

**CC(C)(CC=O)C1CCCSC1Cl**

ion formed                 atom  deprotonation enthalpy (kJ/mol)
CC(C)([CH-]C=O)C1CCCSC1Cl  C     1485